Computed conformers (gas phase, atoms numbered as in the SMILES, hydrogens last, ±0.4 kJ/mol)

**CN(C)[C@@]12CCC[C@@H]1CC[C@@H](/C(=C\C1CCC1)C(F)(F)F)C2**

| conformer | shape | ΔE (kJ/mol) |
| --- | --- | --- |
| 1 | C1-N2-C4-C5 -158°; C10-C11-C12-C13 -148°; C12-C13-C14-C15 132°; C11-C12-C18-F19 170°; N2 on C4 equatorial; C5 on C4 axial; C7 on C8 equatorial; C12 on C11 equatorial | 0.0 |
| 2 | C1-N2-C4-C5 -158°; C10-C11-C12-C13 -97°; C12-C13-C14-C15 169°; C11-C12-C18-F19 -45°; N2 on C4 equatorial; C5 on C4 axial; C7 on C8 equatorial; C12 on C11 equatorial | 3.2 |
| 3 | C1-N2-C4-C5 -158°; C10-C11-C12-C13 68°; C12-C13-C14-C15 -149°; C11-C12-C18-F19 58°; N2 on C4 equatorial; C5 on C4 axial; C7 on C8 equatorial; C12 on C11 equatorial | 4.2 |
| 4 | C1-N2-C4-C5 -177°; C10-C11-C12-C13 -94°; C12-C13-C14-C15 177°; C11-C12-C18-F19 73°; N2 on C4 equatorial; C5 on C4 axial; C7 on C8 equatorial; C12 on C11 equatorial | 10.1 |
| 5 | C1-N2-C4-C5 -166°; C10-C11-C12-C13 82°; C12-C13-C14-C15 -65°; C11-C12-C18-F19 54° | 16.5 |

**CN(C)[C@@]12CCC[C@@H]1CC[C@H](/C(=C\C1CCC1)C(F)(F)F)C2**

| conformer | shape | ΔE (kJ/mol) |
| --- | --- | --- |
| 1 | C1-N2-C4-C5 -57°; C10-C11-C12-C13 -55°; C12-C13-C14-C15 -134°; C11-C12-C18-F19 179° | 0.0 |
| 2 | C1-N2-C4-C5 -58°; C10-C11-C12-C13 100°; C12-C13-C14-C15 -172°; C11-C12-C18-F19 -76° | 3.3 |
| 3 | C1-N2-C4-C5 -52°; C10-C11-C12-C13 100°; C12-C13-C14-C15 -178°; C11-C12-C18-F19 -75° | 4.8 |
| 4 | C1-N2-C4-C5 71°; C10-C11-C12-C13 142°; C12-C13-C14-C15 110°; C11-C12-C18-F19 -40° | 5.5 |
| 5 | C1-N2-C4-C5 -153°; C10-C11-C12-C13 97°; C12-C13-C14-C15 83°; C11-C12-C18-F19 46°; N2 on C4 axial; C5 on C4 equatorial; C7 on C8 axial; C12 on C11 equatorial | 10.5 |